Heats of reaction, computed (isolated molecules, 298.15 K, ±3 kJ/mol):

reaction: type | heat of reaction (kJ/mol)
CSC1CCC(CC(C)=O)C1 + OO → CC(=O)CC1CCC(S(C)=O)C1 + O: oxidation of the sulfur atom with hydrogen peroxide | -231
CSC1CCC(CC(C)=O)C1 + [H][H] → CSC1CCC(CC(C)O)C1: hydrogenation of the C=O bond | -52
CSC1CCC(CC(C)=O)C1 + CO → COC(C)(O)CC1CCC(SC)C1: addition of methanol to the carbonyl group | -29
CSC1CCC(CC(C)=O)C1 + NO → CSC1CCC(CC(C)=NO)C1 + O: oxime formation | -45
CSC1CCC(CC(C)=O)C1 + C#N → CSC1CCC(CC(C)(O)C#N)C1: addition of hydrogen cyanide to the carbonyl group | -41
CSC1CCC(CC(C)=O)C1 + ClCl → CSC1CCC(CC(=O)CCl)C1 + Cl: chlorination of a saturated carbon | -103
CSC1CCC(CC(C)=O)C1 + O → CSC1CCC(CC(C)(O)O)C1: hydration of the carbonyl group | -17
CSC1CCC(CC(C)=O)C1 + CN → CN=C(C)CC1CCC(SC)C1 + O: imine formation with methylamine | 1
CSC1CCC(N)C1 + OO → CS(=O)C1CCC(N)C1 + O: oxidation of the sulfur atom with hydrogen peroxide | -229
CSC1CCC(N)C1 + ClCl → CSC1CC(N)C(Cl)C1 + Cl: chlorination of a saturated carbon | -134
CSC1CCC(N)C1 + ClCl → CSC1CCC(N)(Cl)C1 + Cl: chlorination of a saturated carbon | -155
CSC1CCC([Si](C)(C)C)C1 + ClCl → CSC1CCC(Cl)([Si](C)(C)C)C1 + Cl: chlorination of a saturated carbon | -140
CSC1CCC([Si](C)(C)C)C1 + ClCl → C[Si](C)(C)C1CCC(SCCl)C1 + Cl: chlorination of a saturated carbon | -116
CSC1CCC([Si](C)(C)C)C1 + OO → CS(=O)C1CCC([Si](C)(C)C)C1 + O: oxidation of the sulfur atom with hydrogen peroxide | -226
C[Si](C)(C)C1CCC(c2ccc(C#N)cc2)C1 + C → C#N + Cc1ccc(C2CCC([Si](C)(C)C)C2)cc1: exchange of groups with methane | 42
C[Si](C)(C)C1CCC(c2ccc(C#N)cc2)C1 + ClCl → C[Si](C)(CCl)C1CCC(c2ccc(C#N)cc2)C1 + Cl: chlorination of a saturated carbon | -108
C[Si](C)(C)C1CCC(c2ccc(C#N)cc2)C1 + O → C[Si](C)(C)C1CCC(c2ccc(C(N)=O)cc2)C1: addition of water to the C≡N bond | -72
C[Si](C)(C)C1CCC(c2ccc(C#N)cc2)C1 + O[N+](=O)[O-] → C[Si](C)(C)C1CCC(c2ccc(C#N)c([N+](=O)[O-])c2)C1 + O: nitration of the aromatic ring with nitric acid | -102
C[Si](C)(C)C1CCC(c2ccc(C#N)cc2)C1 + ClCl → C[Si](C)(C)C1CCC(Cl)(c2ccc(C#N)cc2)C1 + Cl: chlorination of a saturated carbon | -131
C[Si](C)(C)C1CCC(c2ccc(C#N)cc2)C1 + ClCl → C[Si](C)(C)C1CCC(c2ccc(C#N)cc2Cl)C1 + Cl: chlorination of the aromatic ring | -119
C[Si](C)(C)C1CCC(c2ccc(C#N)cc2)C1 + ClCl → C[Si](C)(C)C1CCC(c2ccc(C#N)c(Cl)c2)C1 + Cl: chlorination of the aromatic ring | -116
C[Si](C)(C)C1CCC(c2ccc(C#N)cc2)C1 + O[N+](=O)[O-] → C[Si](C)(C)C1CCC(c2ccc(C#N)cc2[N+](=O)[O-])C1 + O: nitration of the aromatic ring with nitric acid | -107
C[Si](C)(C)C1CCCC1 + ClCl → C[Si](C)(C)C1(Cl)CCCC1 + Cl: chlorination of a saturated carbon | -141
C[Si](C)(C)C1CCCC1 + ClCl → C[Si](C)(CCl)C1CCCC1 + Cl: chlorination of a saturated carbon | -109
Cc1ccc(C2CCC(CO)C2)cc1 + O[N+](=O)[O-] → Cc1ccc(C2CCC(CO)C2)cc1[N+](=O)[O-] + O: nitration of the aromatic ring with nitric acid | -122
Cc1ccc(C2CCC(CO)C2)cc1 → Cc1ccc(C2CCC(C=O)C2)cc1 + [H][H]: loss of hydrogen from the alcohol | 66
Cc1ccc(C2CCC(CO)C2)cc1 + O[N+](=O)[O-] → Cc1ccc(C2CCC(CO)C2)c([N+](=O)[O-])c1 + O: nitration of the aromatic ring with nitric acid | -119
Cc1ccc(C2CCC(CO)C2)cc1 → C=C1CCC(c2ccc(C)cc2)C1 + O: loss of water | 26
Cc1ccc(C2CCC(CO)C2)cc1 + ClCl → Cc1ccc(C2CCC(Cl)(CO)C2)cc1 + Cl: chlorination of a saturated carbon | -147
Cc1ccc(C2CCC(CO)C2)cc1 + ClCl → Cc1ccc(C2CCC(CO)C2)c(Cl)c1 + Cl: chlorination of the aromatic ring | -126
Cc1ccc(C2CCC(CO)C2)cc1 + C → CO + Cc1ccc(C2CCC(C)C2)cc1: exchange of groups with methane | 24
Cc1ccc(C2CCC(CO)C2)cc1 + ClCl → Cc1ccc(C2CCC(CO)C2)cc1Cl + Cl: chlorination of the aromatic ring | -127
ClC1CCC(Cc2ccccc2)C1 + C → CC1CCC(Cl)C1 + Cc1ccccc1: exchange of groups with methane | 14
ClC1CCC(Cc2ccccc2)C1 + ClCl → ClC1CC(Cl)C(Cc2ccccc2)C1 + Cl: chlorination of a saturated carbon | -129
ClC1CCC(Cc2ccccc2)C1 + O[N+](=O)[O-] → O=[N+]([O-])c1ccc(CC2CCC(Cl)C2)cc1 + O: nitration of the aromatic ring with nitric acid | -130
ClC1CCC(Cc2ccccc2)C1 + ClCl → Clc1ccccc1CC1CCC(Cl)C1 + Cl: chlorination of the aromatic ring | -126
ClC1CCC(Cc2ccccc2)C1 → C1=CC(Cc2ccccc2)CC1 + Cl: loss of hydrogen chloride | 61
ClC1CCC(Cc2ccccc2)C1 + ClCl → ClC1CCC(C(Cl)c2ccccc2)C1 + Cl: chlorination of a saturated carbon | -129
ClC1CCC(Cc2ccccc2)C1 + O[N+](=O)[O-] → O=[N+]([O-])c1cccc(CC2CCC(Cl)C2)c1 + O: nitration of the aromatic ring with nitric acid | -130
ClC1CCC(Cc2ccccc2)C1 → C1=CCC(Cc2ccccc2)C1 + Cl: loss of hydrogen chloride | 61
ClC1CCC(c2cccs2)C1 → C1=CC(c2cccs2)CC1 + Cl: loss of hydrogen chloride | 61
ClC1CCC(c2cccs2)C1 + ClCl → ClC1CCC(Cl)(c2cccs2)C1 + Cl: chlorination of a saturated carbon | -126
ClC1CCC(c2cccs2)C1 + ClCl → Clc1ccc(C2CCC(Cl)C2)s1 + Cl: chlorination of the aromatic ring | -105
ClC1CCC(c2cccs2)C1 + O[N+](=O)[O-] → O=[N+]([O-])c1ccc(C2CCC(Cl)C2)s1 + O: nitration of the aromatic ring with nitric acid | -113
ClC1CCC(c2cccs2)C1 + O[N+](=O)[O-] → O=[N+]([O-])c1csc(C2CCC(Cl)C2)c1 + O: nitration of the aromatic ring with nitric acid | -122
ClC1CCC(c2cccs2)C1 → C1=CCC(c2cccs2)C1 + Cl: loss of hydrogen chloride | 61
ClC1CCC(c2cccs2)C1 + O → OC1CCC(c2cccs2)C1 + Cl: exchange of chlorine for hydroxyl | 24
ClC1CCC(c2cccs2)C1 + ClCl → ClC1(Cl)CCC(c2cccs2)C1 + Cl: chlorination of a saturated carbon | -119